Reaction enthalpies from bond strengths, calculated (gas phase, 298.15 K, bond dissociation enthalpies in kcal/mol, from a machine-learned potential, ±0.5 kcal/mol):

NC(=S)Cc1ccc([N+](=O)[O-])cc1 + hydrogen chloride (Cl) → NC(=S)C(Cl)c1ccc([N+](=O)[O-])cc1 + hydrogen ([H][H])
Broken: C-H in NC(=S)Cc1ccc([N+](=O)[O-])cc1 84.3, Cl-H in hydrogen chloride (Cl) 103.0
Formed: C-Cl in NC(=S)C(Cl)c1ccc([N+](=O)[O-])cc1 66.6, H-H in hydrogen ([H][H]) 104.1
ΔH = 187.3 - 170.7 = 16.6 kcal/mol

NC(=S)Cc1ccccc1 + bromine (BrBr) → bromobenzene (Brc1ccccc1) + NC(=S)CBr
Broken: C-C in NC(=S)Cc1ccccc1 93.9, Br-Br in bromine (BrBr) 46.0
Formed: C-Br in bromobenzene (Brc1ccccc1) 82.1, C-Br in NC(=S)CBr 60.8
ΔH = 139.9 - 142.9 = -3.0 kcal/mol

NCC(=S)Br + hydrogen bromide (Br) → NCBr + S=CBr
Broken: C-C in NCC(=S)Br 78.3, Br-H in hydrogen bromide (Br) 87.2
Formed: C-Br in NCBr 68.1, C-H in S=CBr 91.8
ΔH = 165.5 - 159.9 = 5.6 kcal/mol

NCC(=S)Cc1ccco1 + hydrogen chloride (Cl) → NCC(=S)Cc1cc(Cl)co1 + hydrogen ([H][H])
Broken: C-H in NCC(=S)Cc1ccco1 119.8, Cl-H in hydrogen chloride (Cl) 103.0
Formed: C-Cl in NCC(=S)Cc1cc(Cl)co1 100.8, H-H in hydrogen ([H][H]) 104.1
ΔH = 222.8 - 204.9 = 17.9 kcal/mol